**Geometry and vibrations (calculated, isolated molecules, Å, at the energy minimum)**

Cc1ccc(/C=C\N=[N+]=[N-])cc1, C9H9N3

21
C9H9N3
C -2.671 2.108 1.372
C 0.555 0.486 0.172
H 0.456 -2.606 -1.366
C 0.104 -0.723 -0.376
N 3.156 -0.724 -0.702
N 4.357 -0.901 -0.938
C -2.164 -0.069 0.203
C -1.715 1.131 0.750
H -3.223 -0.294 0.204
H 1.607 0.721 0.165
C 0.969 -1.734 -0.980
C -1.272 -0.977 -0.349
N 5.479 -0.943 -1.094
H 2.774 -2.606 -1.618
C -0.344 1.389 0.720
H -1.644 -1.901 -0.772
H -2.353 3.134 1.193
H 0.027 2.319 1.132
H -2.727 1.963 2.451
C 2.301 -1.760 -1.137
H -3.675 1.986 0.968

Vibrational wavenumbers, cm⁻¹: 14, 28, 84, 90, 119, 210, 249, 269, 362, 412, 438, 443, 534, 561, 618, 645, 714, 718, 754, 767, 838, 842, 852, 945, 968, 991, 1007, 1027, 1040, 1064, 1138, 1206, 1218, 1247, 1263, 1310, 1330, 1353, 1417, 1435, 1450, 1496, 1500, 1554, 1611, 1662, 1686, 2181, 3038, 3104, 3127, 3162, 3167, 3172, 3182, 3185, 3231
Zero-point energy: 431 kJ/mol
Entropy at 298.15 K (vibrations below 60 cm^-1 counted as 60): 440.3 J/(mol K)
Rotational constants (GHz): 2.838, 0.406, 0.356

C=C(C)[C@@H](O)CC(=O)CN, C7H13NO2

23
C7H13NO2
H -0.005 0.979 -0.794
C -2.022 0.211 0.876
H -4.039 -0.356 0.994
H 3.836 -1.423 -1.489
C 0.111 -0.036 -0.407
H 4.240 -0.013 -0.829
H 1.865 -0.469 -2.476
N 3.769 -0.423 -1.625
H -0.368 -0.704 -1.129
H -2.793 -1.711 1.236
C -2.280 1.668 0.622
C -3.006 -0.672 1.041
H 0.463 -1.711 1.479
H -1.739 2.290 1.338
O 2.118 -0.874 0.593
O -0.480 -1.540 1.382
H -0.072 0.459 1.668
H -1.958 1.971 -0.375
C 2.381 -0.024 -1.622
C 1.586 -0.364 -0.373
C -0.576 -0.201 0.948
H -3.341 1.888 0.710
H 2.309 1.057 -1.768

Vibrational wavenumbers, cm⁻¹: 34, 48, 55, 96, 122, 173, 185, 227, 277, 317, 350, 387, 440, 466, 524, 562, 568, 687, 734, 784, 841, 891, 919, 935, 945, 984, 1013, 1042, 1068, 1070, 1136, 1162, 1173, 1242, 1261, 1309, 1334, 1376, 1395, 1397, 1412, 1436, 1440, 1462, 1466, 1493, 1502, 1679, 1708, 1763, 2979, 3028, 3031, 3038, 3073, 3083, 3088, 3129, 3155, 3256, 3510, 3586, 3778
Zero-point energy: 518 kJ/mol
Entropy at 298.15 K (vibrations below 60 cm^-1 counted as 60): 452.4 J/(mol K)
Rotational constants (GHz): 2.959, 0.621, 0.551

Cc1oc(CBr)c(S)c1C(N)=O, C7H8BrNO2S

20
C7H8BrNO2S
C 1.245 -0.593 2.660
H 2.233 -0.187 2.843
C -1.400 0.585 -1.585
O -1.101 0.760 -2.756
C -0.517 -0.007 0.864
H 0.548 -0.302 3.436
S -1.939 -0.037 1.901
Br 1.437 -2.541 2.828
O 1.638 -0.128 0.324
N -2.680 0.669 -1.154
H 2.411 -0.561 -2.167
H 2.437 1.187 -1.937
H 1.136 0.450 -2.892
C 0.739 -0.228 1.334
C 0.957 0.166 -0.816
C -0.381 0.261 -0.553
H -3.374 0.928 -1.831
H -2.253 -1.327 1.717
C 1.784 0.320 -2.034
H -2.922 0.585 -0.182

Vibrational wavenumbers, cm⁻¹: 23, 38, 53, 70, 96, 166, 183, 211, 225, 262, 279, 334, 352, 359, 403, 473, 550, 580, 604, 642, 664, 690, 718, 790, 854, 873, 952, 997, 1070, 1080, 1105, 1132, 1164, 1239, 1255, 1305, 1372, 1400, 1434, 1467, 1484, 1500, 1612, 1630, 1642, 1740, 2671, 3049, 3114, 3122, 3186, 3197, 3561, 3716
Zero-point energy: 375 kJ/mol
Entropy at 298.15 K (vibrations below 60 cm^-1 counted as 60): 490.5 J/(mol K)
Rotational constants (GHz): 1.007, 0.337, 0.271

NC(=O)CC#CCF, C5H6FNO

14
C5H6FNO
H 3.340 0.659 0.459
H 2.766 0.077 2.036
H -2.624 1.499 -0.378
H -0.984 1.197 0.121
C -0.707 -1.249 -0.729
C 1.369 -0.086 0.466
N -1.836 0.883 -0.306
C 0.448 -0.644 -0.078
C -1.939 -0.350 -0.847
H -0.457 -1.563 -1.741
H -1.028 -2.140 -0.191
C 2.480 0.594 1.122
F 2.111 1.887 1.464
O -2.938 -0.764 -1.399

Vibrational wavenumbers, cm⁻¹: 25, 38, 60, 182, 196, 295, 346, 390, 410, 515, 547, 601, 674, 821, 862, 953, 1040, 1047, 1109, 1172, 1233, 1273, 1319, 1374, 1411, 1461, 1512, 1626, 1774, 2320, 3073, 3074, 3117, 3123, 3600, 3739
Zero-point energy: 277 kJ/mol
Entropy at 298.15 K (vibrations below 60 cm^-1 counted as 60): 394.8 J/(mol K)
Rotational constants (GHz): 5.470, 0.845, 0.739

C[Si](C)(C)[C@@H]1CN1C#N, C6H12N2Si

21
C6H12N2Si
H -0.807 -2.459 1.651
Si -0.332 -0.369 0.423
C 1.113 0.196 1.454
H -2.713 0.270 0.220
N 0.508 3.203 -0.465
C 0.451 2.269 -1.154
H -1.726 1.646 0.727
H 2.028 -0.340 1.197
N 0.340 1.233 -2.011
C -0.594 -2.207 0.611
C -1.878 0.574 0.852
H 0.291 -2.768 0.309
H 1.294 1.265 1.343
H -2.163 0.394 1.890
C 0.036 -0.110 -1.412
C 1.392 0.206 -1.933
H 0.906 0.000 2.508
H 2.184 0.381 -1.217
H -1.434 -2.552 0.008
H 1.698 -0.166 -2.899
H -0.593 -0.666 -2.100

Vibrational wavenumbers, cm⁻¹: 58, 103, 136, 147, 153, 169, 179, 196, 212, 217, 230, 333, 342, 564, 590, 622, 656, 686, 706, 708, 729, 774, 780, 846, 870, 874, 881, 972, 1032, 1107, 1139, 1186, 1292, 1294, 1300, 1304, 1330, 1457, 1462, 1464, 1470, 1473, 1481, 1513, 2266, 3028, 3029, 3030, 3107, 3111, 3113, 3114, 3120, 3124, 3129, 3136, 3236
Zero-point energy: 446 kJ/mol
Entropy at 298.15 K (vibrations below 60 cm^-1 counted as 60): 444.3 J/(mol K)
Rotational constants (GHz): 1.957, 1.086, 0.935